## Calculated conformers of N#COC[C@H](CO)c1ccc2c(c1)CCCN2 (gas phase, atoms numbered as in the SMILES, hydrogens last, ±0.4 kJ/mol)

{"conformer": "1", "shape": "C2-O3-C4-C5 56°; O3-C4-C5-C6 180°; C4-C5-C6-O7 -64°; C5-C6-O7-H23 -65°; C4-C5-C8-C9 44°", "delta_e_kj_per_mol": 0.0}
{"conformer": "2", "shape": "C2-O3-C4-C5 -67°; O3-C4-C5-C6 -59°; C4-C5-C6-O7 179°; C5-C6-O7-H23 55°; C4-C5-C8-C9 64°", "delta_e_kj_per_mol": 1.3}
{"conformer": "3", "shape": "C2-O3-C4-C5 178°; O3-C4-C5-C6 59°; C4-C5-C6-O7 57°; C5-C6-O7-H23 -174°; C4-C5-C8-C9 -111°", "delta_e_kj_per_mol": 4.4}
{"conformer": "4", "shape": "C2-O3-C4-C5 176°; O3-C4-C5-C6 -59°; C4-C5-C6-O7 -54°; C5-C6-O7-H23 176°; C4-C5-C8-C9 -115°", "delta_e_kj_per_mol": 5.0}
{"conformer": "5", "shape": "C2-O3-C4-C5 -176°; O3-C4-C5-C6 -174°; C4-C5-C6-O7 60°; C5-C6-O7-H23 177°; C4-C5-C8-C9 -123°", "delta_e_kj_per_mol": 6.0}